**Proton affinities, calculated (gas phase, 298.15 K, machine-learned potential, ±3 kJ/mol)**

CCc1cc(OC(C)=O)cc(C2CC2)c1

{"ion_formed": "CCc1cc(OC(C)=[OH+])cc(C2CC2)c1", "atom": "O", "proton_affinity_kj_per_mol": 857.7}
{"ion_formed": "CCc1cc([OH+]C(C)=O)cc(C2CC2)c1", "atom": "O", "proton_affinity_kj_per_mol": 777.0}

COc1cc(Cc2ccccc2)c(C#N)o1

{"ion_formed": "COc1cc(Cc2ccccc2)c(C#[NH+])o1", "atom": "N", "proton_affinity_kj_per_mol": 867.7}
{"ion_formed": "C[OH+]c1cc(Cc2ccccc2)c(C#N)o1", "atom": "O", "proton_affinity_kj_per_mol": 716.2}

Cc1cccc(Oc2ccccc2C(F)F)c1

{"ion_formed": "Cc1cccc([OH+]c2ccccc2C(F)F)c1", "atom": "O", "proton_affinity_kj_per_mol": 802.1}

CN(C)c1cccc(C(=O)CC#N)c1

{"ion_formed": "C[NH+](C)c1cccc(C(=O)CC#N)c1", "atom": "N", "proton_affinity_kj_per_mol": 917.2}
{"ion_formed": "CN(C)c1cccc(C(=[OH+])CC#N)c1", "atom": "O", "proton_affinity_kj_per_mol": 840.1}
{"ion_formed": "CN(C)c1cccc(C(=O)CC#[NH+])c1", "atom": "N", "proton_affinity_kj_per_mol": 821.8}

O=C1CC(C(F)(F)F)CCN1Cl

{"ion_formed": "[OH+]=C1CC(C(F)(F)F)CCN1Cl", "atom": "O", "proton_affinity_kj_per_mol": 864.0}